## Conformers, computed (isolated molecules, atoms numbered as in the SMILES, hydrogens last, ±0.4 kJ/mol)

### O=C(OCCF)OCc1cccs1

conformer: shape, energy above the lowest (kJ/mol)
1: O1-C2-O3-C4 0°; C2-O3-C4-C5 -80°; O3-C4-C5-F6 -67°; O1-C2-O7-C8 -4°; C2-O7-C8-C9 -81°, 0.0
2: O1-C2-O3-C4 0°; C2-O3-C4-C5 -176°; O3-C4-C5-F6 71°; O1-C2-O7-C8 -3°; C2-O7-C8-C9 -81°, 0.8
3: O1-C2-O3-C4 1°; C2-O3-C4-C5 82°; O3-C4-C5-F6 175°; O1-C2-O7-C8 -5°; C2-O7-C8-C9 -81°, 2.8
4: O1-C2-O3-C4 0°; C2-O3-C4-C5 -84°; O3-C4-C5-F6 -176°; O1-C2-O7-C8 -4°; C2-O7-C8-C9 -82°, 3.5
5: O1-C2-O3-C4 -1°; C2-O3-C4-C5 -80°; O3-C4-C5-F6 -66°; O1-C2-O7-C8 0°; C2-O7-C8-C9 175°, 4.2

### O=C(OCCO)OCB(O)O

1: O1-C2-O3-C4 -3°; C2-O3-C4-C5 -175°; O3-C4-C5-O6 63°; C4-C5-O6-H16 -59°; O1-C2-O7-C8 1°, 0.0
2: O1-C2-O3-C4 -2°; C2-O3-C4-C5 -178°; O3-C4-C5-O6 63°; C4-C5-O6-H16 -61°; O1-C2-O7-C8 -2°, 0.1
3: O1-C2-O3-C4 -1°; C2-O3-C4-C5 -174°; O3-C4-C5-O6 71°; C4-C5-O6-H16 -172°; O1-C2-O7-C8 1°, 2.5

### O=C(OCCO)OCC1CCC1

1: O1-C2-O3-C4 -1°; C2-O3-C4-C5 -179°; O3-C4-C5-O6 63°; C4-C5-O6-H17 -59°; O1-C2-O7-C8 0°, 0.0
2: O1-C2-O3-C4 5°; C2-O3-C4-C5 -74°; O3-C4-C5-O6 93°; C4-C5-O6-H17 -44°; O1-C2-O7-C8 -1°; hydrogen bond O6-H···O1 1.92 Å, 0.3
3: O1-C2-O3-C4 -3°; C2-O3-C4-C5 87°; O3-C4-C5-O6 -65°; C4-C5-O6-H17 -11°; O1-C2-O7-C8 -2°; hydrogen bond O6-H···O1 2.00 Å, 0.4
4: O1-C2-O3-C4 1°; C2-O3-C4-C5 178°; O3-C4-C5-O6 -63°; C4-C5-O6-H17 58°; O1-C2-O7-C8 -2°, 0.5
5: O1-C2-O3-C4 -3°; C2-O3-C4-C5 -179°; O3-C4-C5-O6 62°; C4-C5-O6-H17 -58°; O1-C2-O7-C8 -2°, 0.7

### O=C(OCCO)OC[N+](=O)[O-]

1: O1-C2-O3-C4 0°; C2-O3-C4-C5 -180°; O3-C4-C5-O6 65°; C4-C5-O6-H16 -64°; O1-C2-O7-C8 -7°, 0.0
2: O1-C2-O3-C4 2°; C2-O3-C4-C5 -67°; O3-C4-C5-O6 99°; C4-C5-O6-H16 -56°; O1-C2-O7-C8 8°; hydrogen bond O6-H···O1 1.99 Å, 1.9
3: O1-C2-O3-C4 0°; C2-O3-C4-C5 -87°; O3-C4-C5-O6 -63°; C4-C5-O6-H16 58°; O1-C2-O7-C8 -6°, 2.5

### O=C(OCCO)OCc1ccc(Cl)cc1

1: O1-C2-O3-C4 -1°; C2-O3-C4-C5 -179°; O3-C4-C5-O6 63°; C4-C5-O6-H20 -59°; O1-C2-O7-C8 -5°, 0.0
2: O1-C2-O3-C4 1°; C2-O3-C4-C5 177°; O3-C4-C5-O6 -63°; C4-C5-O6-H20 59°; O1-C2-O7-C8 -3°, 0.1
3: O1-C2-O3-C4 5°; C2-O3-C4-C5 -72°; O3-C4-C5-O6 93°; C4-C5-O6-H20 -46°; O1-C2-O7-C8 6°; hydrogen bond O6-H···O1 1.92 Å, 0.2
4: O1-C2-O3-C4 -2°; C2-O3-C4-C5 88°; O3-C4-C5-O6 -63°; C4-C5-O6-H20 -19°; O1-C2-O7-C8 2°; hydrogen bond O6-H···O1 2.05 Å, 1.6
5: O1-C2-O3-C4 2°; C2-O3-C4-C5 88°; O3-C4-C5-O6 62°; C4-C5-O6-H20 -57°; O1-C2-O7-C8 4°, 2.0

### O=C(OCCc1ccccc1)OCC1CCC1

1: O1-C2-O3-C4 2°; C2-O3-C4-C5 81°; O3-C4-C5-C6 179°; C4-C5-C6-C7 85°; O1-C2-O12-C13 0°, 0.0
2: O1-C2-O3-C4 1°; C2-O3-C4-C5 81°; O3-C4-C5-C6 178°; C4-C5-C6-C7 84°; O1-C2-O12-C13 -2°, 0.4
3: O1-C2-O3-C4 2°; C2-O3-C4-C5 82°; O3-C4-C5-C6 178°; C4-C5-C6-C7 -92°; O1-C2-O12-C13 1°, 0.7
4: O1-C2-O3-C4 -2°; C2-O3-C4-C5 -81°; O3-C4-C5-C6 -179°; C4-C5-C6-C7 -88°; O1-C2-O12-C13 -3°, 1.3
5: O1-C2-O3-C4 1°; C2-O3-C4-C5 174°; O3-C4-C5-C6 -65°; C4-C5-C6-C7 -87°; O1-C2-O12-C13 0°, 2.4